Effects of one substituent (computed, gas phase, 298.15 K, machine-learned potential, ±0.5 kcal/mol)

**Bond dissociation enthalpy**

| substituent | molecule | product | bond dissociation enthalpy (kcal/mol) |
| --- | --- | --- | --- |
| cyano | N#CN1CCC(O)CC1=O | N#CN1CC[C](O)CC1=O + [H] | 95.5 |
| carbamoyl | NC(=O)N1CCC(O)CC1=O | NC(=O)N1CC[C](O)CC1=O + [H] | 94.4 |
| formyl | O=CN1CCC(O)CC1=O | O=CN1CC[C](O)CC1=O + [H] | 95.2 |
| ethyl | CCN1CCC(O)CC1=O | CCN1CC[C](O)CC1=O + [H] | 94.9 |
| benzyl | O=C1CC(O)CCN1Cc1ccccc1 | O=C1C[C](O)CCN1Cc1ccccc1 + [H] | 94.8 |
| fluoro | O=C1CC(O)CCN1F | O=C1C[C](O)CCN1F + [H] | 95.3 |
| nitro | O=C1CC(O)CCN1[N+](=O)[O-] | O=C1C[C](O)CCN1[N+](=O)[O-] + [H] | 96.4 |
| bromo | O=C1CC(O)CCN1Br | O=C1C[C](O)CCN1Br + [H] | 95.3 |

**Deprotonation enthalpy**

| substituent | molecule | product | deprotonation enthalpy (kcal/mol) |
| --- | --- | --- | --- |
| cyano | CC(CCC#N)C(N)=O | CC(C[CH-]C#N)C(N)=O | 362.0 |
| nitro | CC(CC[N+](=O)[O-])C(N)=O | CC(C[CH-][N+](=O)[O-])C(N)=O | 342.5 |
| methoxycarbonyl | COC(=O)CCC(C)C(N)=O | COC(=O)[CH-]CC(C)C(N)=O | 359.4 |
| carbamoyl | CC(CCC(N)=O)C(N)=O | CC(C[CH-]C(N)=O)C(N)=O | 362.0 |
| methylsulfonyl | CC(CCS(C)(=O)=O)C(N)=O | CC(C[CH-]S(C)(=O)=O)C(N)=O | 359.3 |
| formyl | CC(CCC=O)C(N)=O | CC(C[CH-]C=O)C(N)=O | 348.2 |
| carboxy | CC(CCC(=O)O)C(N)=O | CC(C[CH-]C(=O)O)C(N)=O | 354.2 |
| acetyl | CC(=O)CCC(C)C(N)=O | CC(=O)[CH-]CC(C)C(N)=O | 349.7 |

| substituent | molecule | product | deprotonation enthalpy (kcal/mol) |
| --- | --- | --- | --- |
| methyl | Cc1cccc(NCO)c1 | Cc1cccc([N-]CO)c1 | 360.1 |
| hydroxymethyl | OCNc1cccc(CO)c1 | OC[N-]c1cccc(CO)c1 | 355.9 |
| vinyl | C=Cc1cccc(NCO)c1 | C=Cc1cccc([N-]CO)c1 | 357.1 |
| formyl | O=Cc1cccc(NCO)c1 | O=Cc1cccc([N-]CO)c1 | 351.3 |
| ethyl | CCc1cccc(NCO)c1 | CCc1cccc([N-]CO)c1 | 359.8 |
| methoxycarbonyl | COC(=O)c1cccc(NCO)c1 | COC(=O)c1cccc([N-]CO)c1 | 354.6 |
| trifluoromethyl | OCNc1cccc(C(F)(F)F)c1 | OC[N-]c1cccc(C(F)(F)F)c1 | 350.8 |
| acetyl | CC(=O)c1cccc(NCO)c1 | CC(=O)c1cccc([N-]CO)c1 | 353.2 |